# Conformers, computed (isolated molecules, atoms numbered as in the SMILES, hydrogens last, from a machine-learned potential, ±0.004 eV)

## CN(C)C#CCB(O)O

conformer: shape | relative energy (eV)
1: C5-C6-B7-O8 7°; C6-B7-O8-H18 -1°; C6-B7-O9-H19 -179° | 0.000
2: C5-C6-B7-O8 176°; C6-B7-O8-H18 180°; C6-B7-O9-H19 0° | 0.009
3: C5-C6-B7-O8 4°; C6-B7-O8-H18 -1°; C6-B7-O9-H19 -180° | 0.011
4: C5-C6-B7-O8 180°; C6-B7-O8-H18 0°; C6-B7-O9-H19 0° | 0.111
5: C5-C6-B7-O8 178°; C6-B7-O8-H18 180°; C6-B7-O9-H19 -180° | 0.279

## C[S@@](=O)c1nccc(B(O)O)n1

1: C1-S2-C4-N5 66°; C7-C8-B9-O10 0°; C8-B9-O10-H18 -180°; C8-B9-O11-H19 0°; hydrogen bond O11-H···N12 2.25 Å | 0.000
2: C1-S2-C4-N5 -58°; C7-C8-B9-O10 2°; C8-B9-O10-H18 -179°; C8-B9-O11-H19 0°; hydrogen bond O11-H···N12 2.28 Å | 0.090
3: C1-S2-C4-N5 -121°; C7-C8-B9-O10 24°; C8-B9-O10-H18 4°; C8-B9-O11-H19 -180° | 0.355
4: C1-S2-C4-N5 116°; C7-C8-B9-O10 -171°; C8-B9-O10-H18 -179°; C8-B9-O11-H19 -180° | 0.420

## O=C(O)C[N@@]1C[C@@H]1Cl

1: O1-C2-O3-H9 -179°; O1-C2-C4-N5 167°; C2-C4-N5-C6 -170°; hydrogen bond O3-H···N5 1.99 Å | 0.000
2: O1-C2-O3-H9 179°; O1-C2-C4-N5 -164°; C2-C4-N5-C6 104°; hydrogen bond O3-H···N5 1.98 Å | 0.003
3: O1-C2-O3-H9 -1°; O1-C2-C4-N5 -21°; C2-C4-N5-C6 79° | 0.021
4: O1-C2-O3-H9 -1°; O1-C2-C4-N5 -7°; C2-C4-N5-C6 -36° | 0.024
5: O1-C2-O3-H9 1°; O1-C2-C4-N5 20°; C2-C4-N5-C6 -147° | 0.035